One bond to hydrogen stretched or pressed, calculated positions (Å) and forces (meV/Å, ±9). Atoms in the order of the SMILES, hydrogens last

molecule                      bond     relaxed length (Å)  length (Å)  force on H, away from its neighbour (meV/Å)  energy above the relaxed shape (meV)
Cl/C=C/C=C/C=C/Cc1ccccc1      C11–H24  1.081               0.951       6683                                         381
N[C@H]1CC[C@H](c2ccccc2)C1=O  C10–H25  1.081               1.405       -4758                                        1041

Cl/C=C/C=C/C=C/Cc1ccccc1

27
positions, forces
Cl -6.292 -2.850 0.645 18 12 -3
C -4.907 -1.831 0.535 -52 4 7
C -3.678 -2.307 0.315 40 33 -1
C -2.518 -1.447 0.225 -1 -40 -6
C -1.273 -1.913 0.006 -7 15 8
C -0.103 -1.065 -0.085 41 -24 -5
C 1.130 -1.544 -0.306 -30 14 -3
C 2.385 -0.724 -0.413 2 13 10
C 2.173 0.754 -0.243 -6 -58 -28
C 1.883 1.561 -1.343 14 -9 130
C 1.639 2.920 -1.183 1324 -3646 5182
C 1.682 3.492 0.085 26 -138 36
C 1.970 2.695 1.188 -4 16 33
C 2.212 1.336 1.022 -3 25 2
H -5.126 -0.781 0.660 1 -8 -1
H -3.534 -3.374 0.199 0 -13 -1
H -2.673 -0.380 0.342 -4 9 2
H -1.124 -2.982 -0.110 3 -1 -3
H -0.251 0.003 0.035 -9 -3 -1
H 1.257 -2.616 -0.423 -2 -2 3
H 3.100 -1.081 0.333 1 -1 -4
H 2.845 -0.919 -1.386 7 -1 3
H 1.846 1.119 -2.330 -1 -5 -22
H 1.445 3.460 -1.942 -1363 3787 -5335
H 1.494 4.548 0.212 -2 24 -9
H 2.006 3.132 2.176 5 -7 6
H 2.432 0.717 1.884 0 4 -1

N[C@H]1CC[C@H](c2ccccc2)C1=O

26
positions, forces
N 2.348 -2.774 1.107 7 -9 -20
C 1.270 -1.814 1.190 -21 7 21
C 1.454 -0.674 2.186 -2 15 -11
C 0.490 0.397 1.663 22 -26 -22
C 0.688 0.363 0.139 -8 1 22
C -0.464 0.844 -0.695 -11 72 -57
C -0.348 1.982 -1.487 18 26 -17
C -1.422 2.430 -2.251 60 -51 54
C -2.627 1.739 -2.232 -383 -115 -72
C -2.752 0.598 -1.445 -3491 -2057 63
C -1.679 0.156 -0.683 -290 -261 66
C 1.095 -1.086 -0.134 4 -25 -29
O 1.293 -1.581 -1.215 -2 10 17
H 2.334 -3.201 0.188 9 4 8
H 2.243 -3.509 1.791 -6 0 1
H 0.283 -2.270 1.383 11 4 -6
H 2.487 -0.327 2.128 0 -1 2
H 1.249 -0.966 3.213 -3 -3 10
H 0.677 1.384 2.079 1 17 11
H -0.540 0.126 1.903 -15 -1 3
H 1.576 0.952 -0.113 -19 -10 0
H 0.591 2.520 -1.512 -4 -6 2
H -1.313 3.315 -2.864 -28 -19 9
H -3.461 2.083 -2.827 34 5 12
H -3.963 -0.115 -1.426 4100 2414 -66
H -1.785 -0.738 -0.082 17 9 0